# Computed conformers (isolated molecules, atoms numbered as in the SMILES, hydrogens last, ±0.1 kcal/mol)

## C[C@@]12CCC[C@@H](S(C)(=O)=O)[C@@H]1CC[C@@H](C(N)=O)[C@@H]2C(F)F

conformer: shape, relative energy (kcal/mol)
1: C5-C6-S7-C8 -82°; C13-C14-C15-N16 96°; C14-C15-N16-H41 176°; C14-C18-C19-F20 102°; C1 on C2 axial; C18 on C2 equatorial; S7 on C6 axial; C12 on C11 axial; C1 on C2 equatorial; C3 on C2 axial; C6 on C11 equatorial; C15 on C14 equatorial; C19 on C18 equatorial, 0.00
2: C5-C6-S7-C8 -166°; C13-C14-C15-N16 -130°; C14-C15-N16-H41 -23°; C14-C18-C19-F20 75°, 0.66
3: C5-C6-S7-C8 -82°; C13-C14-C15-N16 -106°; C14-C15-N16-H41 -174°; C14-C18-C19-F20 174°; C1 on C2 axial; C18 on C2 equatorial; S7 on C6 axial; C12 on C11 axial; C1 on C2 equatorial; C3 on C2 axial; C6 on C11 equatorial; C15 on C14 equatorial; C19 on C18 equatorial, 0.95
4: C5-C6-S7-C8 -62°; C13-C14-C15-N16 -114°; C14-C15-N16-H41 -177°; C14-C18-C19-F20 -56°, 1.64

## C[C@@]12CCC[C@@H](S(C)(=O)=O)[C@H]1CC[C@@H](C(N)=O)[C@@H]2C(F)F

1: C5-C6-S7-C8 170°; C13-C14-C15-N16 -169°; C14-C15-N16-H41 15°; C14-C18-C19-F20 -63°; C1 on C2 axial; C18 on C2 equatorial; S7 on C6 axial; C12 on C11 equatorial; C1 on C2 axial; C3 on C2 equatorial; C6 on C11 equatorial; C15 on C14 axial; C19 on C18 axial, 0.00
2: C5-C6-S7-C8 -80°; C13-C14-C15-N16 -13°; C14-C15-N16-H41 178°; C14-C18-C19-F20 32°; C1 on C2 axial; C18 on C2 equatorial; S7 on C6 axial; C12 on C11 equatorial; C1 on C2 axial; C3 on C2 equatorial; C6 on C11 equatorial; C15 on C14 axial; C19 on C18 axial, 0.34
3: C5-C6-S7-C8 -84°; C13-C14-C15-N16 -122°; C14-C15-N16-H41 -15°; C14-C18-C19-F20 -57°, 1.93
4: C5-C6-S7-C8 -84°; C13-C14-C15-N16 -135°; C14-C15-N16-H41 -169°; C14-C18-C19-F20 -47°, 2.16
5: C5-C6-S7-C8 -143°; C13-C14-C15-N16 -104°; C14-C15-N16-H41 -174°; C14-C18-C19-F20 -64°, 2.47

## C[C@@]12CCC[C@H](S(C)(=O)=O)[C@@H]1CC[C@H](C(N)=O)[C@@H]2C(F)F

1: C5-C6-S7-C8 76°; C13-C14-C15-N16 136°; C14-C15-N16-H41 -176°; C14-C18-C19-F20 -73°, 0.00
2: C5-C6-S7-C8 75°; C13-C14-C15-N16 -2°; C14-C15-N16-H41 -175°; C14-C18-C19-F20 -61°, 0.03
3: C5-C6-S7-C8 -40°; C13-C14-C15-N16 29°; C14-C15-N16-H41 -3°; C14-C18-C19-F20 -71°, 0.13
4: C5-C6-S7-C8 74°; C13-C14-C15-N16 135°; C14-C15-N16-H41 15°; C14-C18-C19-F20 69°, 0.30
5: C5-C6-S7-C8 -174°; C13-C14-C15-N16 22°; C14-C15-N16-H41 -8°; C14-C18-C19-F20 169°, 0.44

## ClC1CCNCC1

1: Cl1 on C2 equatorial, 0.00
2: Cl1 on C2 equatorial, 0.50
3: Cl1 on C2 axial, 1.16